## Computed bond dissociation enthalpy by substituent (isolated molecules, 298.15 K, ±0.5 kcal/mol)

substituent: molecule | product | bond dissociation enthalpy (kcal/mol)
mercapto: Sc1nc(C2CC2)co1 | Sc1nc(C2CC2)[c]o1 + [H] | 120.5
H: c1nc(C2CC2)co1 | [c]1ocnc1C1CC1 + [H] | 121.2
methylthio: CSc1nc(C2CC2)co1 | CSc1nc(C2CC2)[c]o1 + [H] | 121.9
acetoxy: CC(=O)Oc1nc(C2CC2)co1 | CC(=O)Oc1nc(C2CC2)[c]o1 + [H] | 121.9
methoxy: COc1nc(C2CC2)co1 | COc1nc(C2CC2)[c]o1 + [H] | 122.2